Reaction enthalpies from bond strengths, calculated (isolated molecules, 298.15 K, bond dissociation enthalpies in kcal/mol, ±0.5 kcal/mol)

NCC=CON=O + OO → NCO + O=NOC=CO
Broken: C-C in NCC=CON=O 96.1, O-O in OO 50.1
Formed: C-O in NCO 92.4, C-O in O=NOC=CO 110.8
ΔH = 146.2 - 203.2 = -57.0 kcal/mol

CC1CCCC(S)O1 + Cl → SC1CCCC(Cl)O1 + C
Broken: C-C in CC1CCCC(S)O1 89.6, Cl-H in Cl 103.0
Formed: C-Cl in SC1CCCC(Cl)O1 84.8, C-H in C 104.7
ΔH = 192.6 - 189.5 = 3.1 kcal/mol

COC(=O)CC(C)CSC + [H][H] → CO + CSCC(C)CC=O
Broken: O-C in COC(=O)CC(C)CSC 100.7, H-H in [H][H] 104.1
Formed: O-H in CO 104.7, C-H in CSCC(C)CC=O 89.7
ΔH = 204.8 - 194.4 = 10.4 kcal/mol

Cc1oc(C=O)cc1N(C)C + F → O=CF + Cc1occc1N(C)C
Broken: C-C in Cc1oc(C=O)cc1N(C)C 106.4, F-H in F 136.3
Formed: C-F in O=CF 120.5, C-H in Cc1occc1N(C)C 118.4
ΔH = 242.7 - 238.9 = 3.8 kcal/mol